Conformers (calculated, isolated molecules, atoms numbered as in the SMILES, hydrogens last, machine-learned potential, ±0.4 kJ/mol)

CC(=O)O[C@@H]1CC[C@@H]([S@](C)=O)C1=O

conformer: shape, ΔE (kJ/mol)
1: C1-C2-O4-C5 177°; C2-O4-C5-C6 69°; C7-C8-S9-C10 -179°, 0.0
2: C1-C2-O4-C5 -173°; C2-O4-C5-C6 -163°; C7-C8-S9-C10 174°, 1.2
3: C1-C2-O4-C5 -178°; C2-O4-C5-C6 -82°; C7-C8-S9-C10 179°, 1.8
4: C1-C2-O4-C5 -179°; C2-O4-C5-C6 -82°; C7-C8-S9-C10 180°, 1.9
5: C1-C2-O4-C5 -179°; C2-O4-C5-C6 -85°; C7-C8-S9-C10 178°, 5.1

CC(=O)O[C@@H]1CC[C@H]([S@@](C)=O)C1=O

1: C1-C2-O4-C5 -175°; C2-O4-C5-C6 -153°; C7-C8-S9-C10 -177°, 0.0
2: C1-C2-O4-C5 180°; C2-O4-C5-C6 -83°; C7-C8-S9-C10 -176°, 0.4
3: C1-C2-O4-C5 175°; C2-O4-C5-C6 68°; C7-C8-S9-C10 -60°, 2.6
4: C1-C2-O4-C5 -179°; C2-O4-C5-C6 74°; C7-C8-S9-C10 -152°, 3.5
5: C1-C2-O4-C5 -175°; C2-O4-C5-C6 -157°; C7-C8-S9-C10 -65°, 3.9

CC(=O)O[C@@H]1CC[C@H]([S@](C)=O)C1=O

1: C1-C2-O4-C5 180°; C2-O4-C5-C6 75°; C7-C8-S9-C10 -174°, 0.0
2: C1-C2-O4-C5 -180°; C2-O4-C5-C6 -84°; C7-C8-S9-C10 167°, 3.2
3: C1-C2-O4-C5 -175°; C2-O4-C5-C6 -157°; C7-C8-S9-C10 77°, 8.4
4: C1-C2-O4-C5 -180°; C2-O4-C5-C6 71°; C7-C8-S9-C10 169°, 10.1

O=C(O)/C=C/C=C/C=C/c1cccs1

1: O1-C2-O3-H15 0°; O1-C2-C4-C5 0°; C4-C5-C6-C7 180°; C6-C7-C8-C9 -180°; C8-C9-C10-C11 180°, 0.0
2: O1-C2-O3-H15 0°; O1-C2-C4-C5 -180°; C4-C5-C6-C7 -180°; C6-C7-C8-C9 180°; C8-C9-C10-C11 -180°, 1.6
3: O1-C2-O3-H15 0°; O1-C2-C4-C5 0°; C4-C5-C6-C7 -180°; C6-C7-C8-C9 180°; C8-C9-C10-C11 0°, 4.6
4: O1-C2-O3-H15 0°; O1-C2-C4-C5 -180°; C4-C5-C6-C7 180°; C6-C7-C8-C9 180°; C8-C9-C10-C11 0°, 6.1
5: O1-C2-O3-H15 0°; O1-C2-C4-C5 0°; C4-C5-C6-C7 18°; C6-C7-C8-C9 -179°; C8-C9-C10-C11 180°, 13.6

O=C(O)/C=C/C=C\C=C/c1cccs1

1: O1-C2-O3-H15 0°; O1-C2-C4-C5 -180°; C4-C5-C6-C7 -180°; C6-C7-C8-C9 -180°; C8-C9-C10-C11 180°, 0.0
2: O1-C2-O3-H15 0°; O1-C2-C4-C5 0°; C4-C5-C6-C7 -179°; C6-C7-C8-C9 -172°; C8-C9-C10-C11 34°, 0.3
3: O1-C2-O3-H15 0°; O1-C2-C4-C5 180°; C4-C5-C6-C7 180°; C6-C7-C8-C9 170°; C8-C9-C10-C11 -32°, 2.0
4: O1-C2-O3-H15 0°; O1-C2-C4-C5 1°; C4-C5-C6-C7 -179°; C6-C7-C8-C9 -179°; C8-C9-C10-C11 -95°, 9.5

O=C(O)/C=C/C=C\C=C\c1cccs1

1: O1-C2-O3-H15 0°; O1-C2-C4-C5 0°; C4-C5-C6-C7 180°; C6-C7-C8-C9 -180°; C8-C9-C10-C11 180°, 0.0
2: O1-C2-O3-H15 0°; O1-C2-C4-C5 -180°; C4-C5-C6-C7 -180°; C6-C7-C8-C9 -180°; C8-C9-C10-C11 -180°, 1.5
3: O1-C2-O3-H15 0°; O1-C2-C4-C5 0°; C4-C5-C6-C7 180°; C6-C7-C8-C9 -180°; C8-C9-C10-C11 0°, 4.0
4: O1-C2-O3-H15 0°; O1-C2-C4-C5 -180°; C4-C5-C6-C7 -180°; C6-C7-C8-C9 180°; C8-C9-C10-C11 0°, 6.0
5: O1-C2-O3-H15 0°; O1-C2-C4-C5 -1°; C4-C5-C6-C7 -36°; C6-C7-C8-C9 176°; C8-C9-C10-C11 -179°, 14.1